**Geometry (calculated, isolated molecules, Å, at the energy minimum)**

CN(C)[C@]1(C)CCC[C@H](S)C[C@@H]1CN, C11H24N2S

Rotational constants (GHz): 0.818, 0.419, 0.353

38
CN(C)[C@]1(C)CCC[C@H](S)C[C@@H]1CN C11H24N2S
C -0.82 2.71 -1.53
N 0.12 1.77 -0.94
C 0.69 2.37 0.25
C -0.41 0.39 -0.77
C -0.90 -0.10 -2.14
C -1.60 0.35 0.21
C -2.05 -1.04 0.68
C -1.37 -1.53 1.95
C 0.12 -1.85 1.83
S 0.79 -2.36 3.44
C 0.95 -0.73 1.20
C 0.72 -0.57 -0.31
C 2.04 -0.32 -1.05
N 2.90 -1.50 -0.92
H -1.16 2.37 -2.50
H -0.30 3.66 -1.68
H -1.70 2.91 -0.90
H 1.49 1.77 0.66
H 1.12 3.33 -0.03
H -0.04 2.56 1.05
H -0.13 0.04 -2.90
H -1.80 0.42 -2.46
H -1.15 -1.16 -2.09
H -1.37 0.94 1.10
H -2.44 0.85 -0.27
H -1.92 -1.78 -0.12
H -3.12 -1.01 0.88
H -1.88 -2.41 2.33
H -1.48 -0.75 2.72
H 0.25 -2.75 1.22
H 0.56 -1.20 4.07
H 2.00 -0.97 1.35
H 0.75 0.20 1.75
H 0.40 -1.56 -0.66
H 1.84 -0.03 -2.08
H 2.57 0.52 -0.59
H 2.53 -2.25 -1.50
H 3.83 -1.30 -1.27

CN(C)[C@]1(C)CSS[C@H]1NS(=O)(=O)C(=O)c1nnon1, C8H13N5O4S3

Rotational constants (GHz): 0.436, 0.226, 0.199

33
CN(C)[C@]1(C)CSS[C@H]1NS(=O)(=O)C(=O)c1nnon1 C8H13N5O4S3
C -1.28 -0.12 1.80
N -0.68 -0.42 0.50
C -1.62 -1.24 -0.26
C 0.70 -0.94 0.55
C 1.13 -1.45 -0.82
C 0.94 -2.01 1.62
S 2.72 -2.33 1.74
S 3.29 -0.35 1.32
C 1.60 0.25 0.98
N 1.67 1.33 0.02
S 0.67 2.60 0.14
O 0.48 2.87 1.52
O 1.12 3.57 -0.80
C -0.99 2.11 -0.49
O -1.98 2.37 0.13
C -1.04 1.56 -1.87
N -2.23 1.23 -2.50
N -1.94 0.80 -3.63
O -0.54 0.84 -3.77
N -0.02 1.33 -2.64
H -1.59 -1.03 2.33
H -0.62 0.46 2.43
H -2.17 0.48 1.63
H -2.58 -0.72 -0.28
H -1.29 -1.37 -1.29
H -1.77 -2.23 0.19
H 0.85 -0.75 -1.60
H 0.68 -2.41 -1.04
H 2.21 -1.58 -0.84
H 0.56 -1.70 2.59
H 0.47 -2.96 1.34
H 1.22 0.68 1.90
H 1.99 1.13 -0.91

CN(C)[C@]1(C)CSS[C@@H]1NS(=O)(=O)C(=O)c1nnon1, C8H13N5O4S3

Rotational constants (GHz): 0.388, 0.256, 0.232

33
CN(C)[C@]1(C)CSS[C@@H]1NS(=O)(=O)C(=O)c1nnon1 C8H13N5O4S3
C -1.14 0.03 -1.64
N -0.03 0.45 -0.78
C 0.48 1.72 -1.29
C 1.03 -0.57 -0.60
C 1.97 -0.66 -1.80
C 0.41 -1.94 -0.32
S 1.55 -2.99 0.64
S 3.00 -1.52 0.97
C 1.81 -0.19 0.69
N 0.97 -0.03 1.85
S 0.23 1.36 2.22
O -0.22 1.25 3.57
O 1.05 2.42 1.75
C -1.33 1.45 1.27
O -1.69 2.48 0.77
C -2.24 0.27 1.36
N -3.50 0.26 0.79
N -4.01 -0.85 1.04
O -3.08 -1.60 1.80
N -1.98 -0.84 1.97
H -1.61 -0.88 -1.27
H -0.82 -0.14 -2.67
H -1.88 0.82 -1.64
H 0.75 1.66 -2.35
H 1.33 2.06 -0.71
H -0.31 2.47 -1.18
H 1.38 -0.69 -2.72
H 2.65 0.18 -1.85
H 2.56 -1.57 -1.75
H 0.18 -2.45 -1.26
H -0.50 -1.85 0.27
H 2.39 0.72 0.55
H 0.61 -0.85 2.31

CN(C)[C@]1(/C=C(/c2ccncn2)S(N)(=O)=O)CCc2nsnc2C1, C14H18N6O2S2

Rotational constants (GHz): 0.264, 0.185, 0.134

42
CN(C)[C@]1(/C=C(/c2ccncn2)S(N)(=O)=O)CCc2nsnc2C1 C14H18N6O2S2
C -0.60 0.52 -2.69
N -0.49 -0.76 -1.99
C -0.31 -1.82 -2.97
C 0.49 -0.73 -0.88
C 0.10 0.27 0.18
C -1.06 0.72 0.70
C -0.97 1.77 1.76
C -1.93 2.77 1.91
C -1.70 3.71 2.90
N -0.64 3.68 3.70
C 0.22 2.68 3.47
N 0.11 1.73 2.54
S -2.73 0.31 0.23
N -2.75 -1.20 -0.33
O -3.06 1.18 -0.86
O -3.50 0.32 1.43
C 1.92 -0.38 -1.39
C 2.98 -0.27 -0.29
C 2.79 -1.31 0.77
N 3.63 -1.51 1.77
S 3.00 -2.68 2.70
N 1.63 -2.96 1.87
C 1.64 -2.14 0.83
C 0.56 -2.12 -0.21
H -1.53 0.53 -3.26
H -0.64 1.34 -1.98
H 0.23 0.68 -3.39
H -1.09 -1.71 -3.73
H 0.66 -1.78 -3.48
H -0.43 -2.81 -2.53
H 0.95 0.71 0.69
H -2.80 2.83 1.28
H -2.41 4.52 3.07
H 1.09 2.63 4.10
H -2.05 -1.30 -1.08
H -2.71 -1.88 0.41
H 2.21 -1.17 -2.09
H 1.89 0.55 -1.94
H 2.95 0.72 0.18
H 3.97 -0.37 -0.72
H 0.80 -2.88 -0.95
H -0.39 -2.39 0.25